# Computed effects of one substituent (gas phase, 298.15 K, ±0.5 kcal/mol)

## Bond dissociation enthalpy

substituent: molecule | product | bond dissociation enthalpy (kcal/mol)
propynyl: CC#CC1C=CCC=C1 | CC#CC1C=[C]CC=C1 + [H] | 109.7
methoxymethyl: COCC1C=CCC=C1 | COCC1C=[C]CC=C1 + [H] | 109.7
2-thienyl: C1=CC(c2cccs2)C=CC1 | [C]1=CC(c2cccs2)C=CC1 + [H] | 109.8
trimethylsilyl: C[Si](C)(C)C1C=CCC=C1 | C[Si](C)(C)C1C=[C]CC=C1 + [H] | 109.9
fluoro: FC1C=CCC=C1 | FC1C=[C]CC=C1 + [H] | 110.1

substituent: molecule | product | bond dissociation enthalpy (kcal/mol)
ethyl: CCCCCCCOC(C)=O | [CH2]CCC + [CH2]CCOC(C)=O | 88.5
methyl: CCCCCCOC(C)=O | [CH2]CC + [CH2]CCOC(C)=O | 89.2
amino: CC(=O)OCCCCCN | [CH2]CCOC(C)=O + [CH2]CN | 89.2
acetyl: CC(=O)CCCCCOC(C)=O | [CH2]CC(C)=O + [CH2]CCOC(C)=O | 89.3
carbamoyl: CC(=O)OCCCCCC(N)=O | [CH2]CCOC(C)=O + [CH2]CC(N)=O | 90.9

## Oxime formation with NO

substituent: molecule | product | reaction enthalpy (kcal/mol)
trifluoromethoxy: CS(=O)(=O)CC(=O)COC(F)(F)F | CS(=O)(=O)CC(COC(F)(F)F)=NO + O | -13.5
phenyl: CS(=O)(=O)CC(=O)Cc1ccccc1 | CS(=O)(=O)CC(Cc1ccccc1)=NO + O | -12.7
ethynyl: C#CCC(=O)CS(C)(=O)=O | C#CCC(CS(C)(=O)=O)=NO + O | -11.6
acetoxy: CC(=O)OCC(=O)CS(C)(=O)=O | CC(=O)OCC(CS(C)(=O)=O)=NO + O | -11.2
aminomethyl: CS(=O)(=O)CC(=O)CCN | CS(=O)(=O)CC(CCN)=NO + O | -11.2